Conformers, calculated (gas phase, atoms numbered as in the SMILES, hydrogens last, from a machine-learned potential, ±0.004 eV)

C[Si](C)(C)[C@@H]1C[C@H](CCO)C[C@@H](C(F)(F)F)C1

conformer: shape | relative energy (eV)
- 1: C1-Si2-C5-C6 -178°; C6-C7-C8-C9 61°; C7-C8-C9-O10 57°; C8-C9-O10-H35 178°; C11-C12-C13-F14 -57°; Si2 on C5 equatorial; C8 on C7 equatorial; C13 on C12 axial | 0.000
- 2: C1-Si2-C5-C6 61°; C6-C7-C8-C9 178°; C7-C8-C9-O10 -56°; C8-C9-O10-H35 -180°; C11-C12-C13-F14 64°; Si2 on C5 equatorial; C8 on C7 equatorial; C13 on C12 axial | 0.002
- 3: C1-Si2-C5-C6 61°; C6-C7-C8-C9 173°; C7-C8-C9-O10 -175°; C8-C9-O10-H35 -179°; C11-C12-C13-F14 -175°; Si2 on C5 equatorial; C8 on C7 equatorial; C13 on C12 axial | 0.016
- 4: C1-Si2-C5-C6 -178°; C6-C7-C8-C9 66°; C7-C8-C9-O10 175°; C8-C9-O10-H35 179°; C11-C12-C13-F14 -177°; Si2 on C5 equatorial; C8 on C7 equatorial; C13 on C12 axial | 0.018
- 5: C1-Si2-C5-C6 -179°; C6-C7-C8-C9 178°; C7-C8-C9-O10 -54°; C8-C9-O10-H35 -60°; C11-C12-C13-F14 -176°; Si2 on C5 equatorial; C8 on C7 equatorial; C13 on C12 axial | 0.018

C[Si](C)(C)[C@@H]1C[C@H](CCc2ncsn2)[C@H]1NO

- 1: C1-Si2-C5-C6 -69°; C6-C7-C8-C9 -174°; C7-C8-C9-C10 -67°; C8-C9-C10-N11 88°; C7-C15-N16-O17 59°; hydrogen bond O17-H···N11 2.00 Å | 0.000
- 2: C1-Si2-C5-C6 -63°; C6-C7-C8-C9 67°; C7-C8-C9-C10 62°; C8-C9-C10-N11 63°; C7-C15-N16-O17 45° | 0.148
- 3: C1-Si2-C5-C6 68°; C6-C7-C8-C9 -170°; C7-C8-C9-C10 180°; C8-C9-C10-N11 71°; C7-C15-N16-O17 172° | 0.148
- 4: C1-Si2-C5-C6 -73°; C6-C7-C8-C9 76°; C7-C8-C9-C10 -61°; C8-C9-C10-N11 112°; C7-C15-N16-O17 67° | 0.157
- 5: C1-Si2-C5-C6 56°; C6-C7-C8-C9 70°; C7-C8-C9-C10 -176°; C8-C9-C10-N11 69°; C7-C15-N16-O17 44° | 0.168

C[Si](C)(C)[C@@H]1C[C@@H](CN)[C@H](/C=N/O)[C@@H]1SC[C@@H]1C[C@@H](S)CC[C@H]1Cl

- 1: C1-Si2-C5-C6 -79°; C6-C7-C8-N9 56°; C7-C8-N9-H40 167°; C7-C10-C11-N12 131°; C11-N12-O13-H44 178°; C16 on C17 axial; S20 on C19 equatorial; Cl24 on C23 axial | 0.000
- 2: C1-Si2-C5-C6 51°; C6-C7-C8-N9 57°; C7-C8-N9-H40 87°; C7-C10-C11-N12 -3°; C11-N12-O13-H44 173°; C16 on C17 axial; S20 on C19 equatorial; Cl24 on C23 axial | 0.026
- 3: C1-Si2-C5-C6 41°; C6-C7-C8-N9 58°; C7-C8-N9-H40 -54°; C7-C10-C11-N12 129°; C11-N12-O13-H44 178°; C16 on C17 axial; S20 on C19 equatorial; Cl24 on C23 axial | 0.079
- 4: C1-Si2-C5-C6 47°; C6-C7-C8-N9 -68°; C7-C8-N9-H40 66°; C7-C10-C11-N12 -8°; C11-N12-O13-H44 -179°; C16 on C17 axial; S20 on C19 equatorial; Cl24 on C23 axial | 0.107
- 5: C1-Si2-C5-C6 -75°; C6-C7-C8-N9 61°; C7-C8-N9-H40 86°; C7-C10-C11-N12 -8°; C11-N12-O13-H44 -180°; C16 on C17 axial; S20 on C19 equatorial; Cl24 on C23 axial | 0.206

C[Si](C)(C)[C@@H]1C[C@@H](CN)[C@H](/C=N/O)[C@H]1SC[C@@H]1C[C@H](S)CC[C@@H]1Cl

- 1: C1-Si2-C5-C6 -162°; C6-C7-C8-N9 61°; C7-C8-N9-H40 -72°; C7-C10-C11-N12 -74°; C11-N12-O13-H44 170°; C16 on C17 equatorial; S20 on C19 equatorial; Cl24 on C23 axial | 0.000
- 2: C1-Si2-C5-C6 -164°; C6-C7-C8-N9 -63°; C7-C8-N9-H40 58°; C7-C10-C11-N12 -48°; C11-N12-O13-H44 -173°; C16 on C17 equatorial; S20 on C19 equatorial; Cl24 on C23 axial | 0.003
- 3: C1-Si2-C5-C6 -43°; C6-C7-C8-N9 -64°; C7-C8-N9-H40 -175°; C7-C10-C11-N12 -9°; C11-N12-O13-H44 -180°; C16 on C17 equatorial; S20 on C19 equatorial; Cl24 on C23 axial | 0.031
- 4: C1-Si2-C5-C6 -154°; C6-C7-C8-N9 175°; C7-C8-N9-H40 -177°; C7-C10-C11-N12 132°; C11-N12-O13-H44 177°; C16 on C17 equatorial; S20 on C19 equatorial; Cl24 on C23 axial | 0.088
- 5: C1-Si2-C5-C6 -46°; C6-C7-C8-N9 178°; C7-C8-N9-H40 60°; C7-C10-C11-N12 122°; C11-N12-O13-H44 177°; C16 on C17 equatorial; S20 on C19 equatorial; Cl24 on C23 axial | 0.106

C[Si](C)(C)[C@@H]1C[C@H](CN)[C@@H](/C=N/O)[C@@H]1SC[C@@H]1C[C@@H](S)CC[C@@H]1Cl

- 1: C1-Si2-C5-C6 -55°; C6-C7-C8-N9 176°; C7-C8-N9-H40 65°; C7-C10-C11-N12 66°; C11-N12-O13-H44 -169°; C16 on C17 equatorial; S20 on C19 axial; Cl24 on C23 axial | 0.000
- 2: C1-Si2-C5-C6 165°; C6-C7-C8-N9 173°; C7-C8-N9-H40 61°; C7-C10-C11-N12 -120°; C11-N12-O13-H44 -178°; C16 on C17 equatorial; S20 on C19 axial; Cl24 on C23 axial | 0.005
- 3: C1-Si2-C5-C6 166°; C6-C7-C8-N9 179°; C7-C8-N9-H40 176°; C7-C10-C11-N12 -138°; C11-N12-O13-H44 180°; C16 on C17 equatorial; S20 on C19 axial; Cl24 on C23 axial | 0.011
- 4: C1-Si2-C5-C6 -170°; C6-C7-C8-N9 62°; C7-C8-N9-H40 -177°; C7-C10-C11-N12 4°; C11-N12-O13-H44 180°; C16 on C17 equatorial; S20 on C19 axial; Cl24 on C23 axial | 0.102
- 5: C1-Si2-C5-C6 82°; C6-C7-C8-N9 -168°; C7-C8-N9-H40 -53°; C7-C10-C11-N12 -4°; C11-N12-O13-H44 -179°; C16 on C17 axial; S20 on C19 equatorial; Cl24 on C23 equatorial | 0.147

C[Si](C)(C)[C@@H]1C[C@@H](CO)[C@@H]([Si](C)(C)C)C1

- 1: C1-Si2-C5-C6 65°; C6-C7-C8-O9 -171°; C7-C8-O9-H31 66°; C7-C10-Si11-C12 -53° | 0.000
- 2: C1-Si2-C5-C6 176°; C6-C7-C8-O9 -175°; C7-C8-O9-H31 -65°; C7-C10-Si11-C12 168° | 0.028
- 3: C1-Si2-C5-C6 -176°; C6-C7-C8-O9 57°; C7-C8-O9-H31 72°; C7-C10-Si11-C12 71° | 0.035
- 4: C1-Si2-C5-C6 -63°; C6-C7-C8-O9 -64°; C7-C8-O9-H31 179°; C7-C10-Si11-C12 169° | 0.061
- 5: C1-Si2-C5-C6 -57°; C6-C7-C8-O9 -166°; C7-C8-O9-H31 -81°; C7-C10-Si11-C12 78° | 0.065